Heats of reaction, calculated (gas phase, 298.15 K, ±0.03 eV)

reaction	ΔH (eV)	Gibbs energy of reaction (eV)
N=C(O)CCCO + ClCl (chlorine) = N=C(O)C(Cl)CCO + Cl (hydrogen chloride)	-1.243	-1.245
N=C(O)CCCO + C (methane) = CCC(=N)O + CCO (ethanol)	0.152	0.023
N=C(O)CCCO + C (methane) = CCCCO (1-butanol) + N=CO	0.394	0.274
N=C(O)CCCO = C=CCC(=N)O + O (water)	0.384	-0.132
OCC1CCCC(S)O1 + C (methane) = CC1CCCC(S)O1 + CO (methanol)	0.274	0.182
OCC1CCCC(S)O1 = O=CC1CCCC(S)O1 + [H][H] (hydrogen)	0.877	0.481
OCC1CCCC(S)O1 + ClCl (chlorine) = OC(Cl)C1CCCC(S)O1 + Cl (hydrogen chloride)	-1.413	-1.386
OCC1CCCC(S)O1 = C=C1CCCC(S)O1 + O (water)	0.373	-0.121
CCOC1CCC1C#N + C (methane) = C#N (hydrogen cyanide) + CCOC1CCC1C	0.440	0.426
CCOC1CCC1C#N + ClCl (chlorine) = CC(Cl)OC1CCC1C#N + Cl (hydrogen chloride)	-1.454	-1.405
CCOC1CCC1C#N + O (water) = CCOC1CCC1C(N)=O	-0.743	-0.257
CCOC1CCC1C#N + ClCl (chlorine) = CCOC1CC(Cl)C1C#N + Cl (hydrogen chloride)	-1.269	-1.245